## Conformers, calculated (gas phase, atoms numbered as in the SMILES, hydrogens last, from a machine-learned potential, ±0.1 kcal/mol)

### FC(F)c1cncnc1C[C@H]1C[C@@H]1C#Cc1ccnnc1

conformer: shape, energy above the lowest (kcal/mol)
1: F1-C2-C4-C5 -121°; N8-C9-C10-C11 -62°; C9-C10-C11-C12 -155°, 0.00
2: F1-C2-C4-C5 125°; N8-C9-C10-C11 -83°; C9-C10-C11-C12 79°, 0.22
3: F1-C2-C4-C5 -121°; N8-C9-C10-C11 -61°; C9-C10-C11-C12 -153°, 0.27
4: F1-C2-C4-C5 -4°; N8-C9-C10-C11 -61°; C9-C10-C11-C12 -152°, 0.61
5: F1-C2-C4-C5 -126°; N8-C9-C10-C11 -21°; C9-C10-C11-C12 -153°, 0.84

### CC(C)CO/C=C/C1CC1

1: C1-C2-C4-O5 -62°; C2-C4-O5-C6 179°; C4-O5-C6-C7 1°; C6-C7-C8-C9 -31°, 0.00
2: C1-C2-C4-O5 62°; C2-C4-O5-C6 179°; C4-O5-C6-C7 1°; C6-C7-C8-C9 -103°, 0.34
3: C1-C2-C4-O5 -61°; C2-C4-O5-C6 -81°; C4-O5-C6-C7 0°; C6-C7-C8-C9 -103°, 1.21
4: C1-C2-C4-O5 -180°; C2-C4-O5-C6 73°; C4-O5-C6-C7 -158°; C6-C7-C8-C9 -30°, 1.75

### CC(C)CO/C=C\C1CC1

1: C1-C2-C4-O5 55°; C2-C4-O5-C6 72°; C4-O5-C6-C7 -156°; C6-C7-C8-C9 -144°, 0.00
2: C1-C2-C4-O5 178°; C2-C4-O5-C6 -177°; C4-O5-C6-C7 -159°; C6-C7-C8-C9 36°, 1.33
3: C1-C2-C4-O5 61°; C2-C4-O5-C6 176°; C4-O5-C6-C7 163°; C6-C7-C8-C9 -37°, 1.49
4: C1-C2-C4-O5 179°; C2-C4-O5-C6 -75°; C4-O5-C6-C7 169°; C6-C7-C8-C9 37°, 1.54
5: C1-C2-C4-O5 61°; C2-C4-O5-C6 177°; C4-O5-C6-C7 169°; C6-C7-C8-C9 -47°, 1.63

### C#C[C@H](CC1CC1)C(=O)O

1: C2-C3-C4-C5 173°; C3-C4-C5-C6 -150°; C2-C3-C8-O9 101°; C3-C8-O10-H20 178°, 0.00
2: C2-C3-C4-C5 63°; C3-C4-C5-C6 152°; C2-C3-C8-O9 110°; C3-C8-O10-H20 178°, 0.25
3: C2-C3-C4-C5 -64°; C3-C4-C5-C6 -89°; C2-C3-C8-O9 10°; C3-C8-O10-H20 -179°, 0.44
4: C2-C3-C4-C5 64°; C3-C4-C5-C6 151°; C2-C3-C8-O9 -131°; C3-C8-O10-H20 178°, 0.50

### CC(C)(C/C=N/O)[C@H]1SCC[C@H]2C[C@H](C(F)F)OC[C@]21Cl

1: C1-C2-C4-C5 -76°; C2-C4-C5-N6 102°; C5-N6-O7-H31 -179°; C1-C2-C8-S9 -179°; C13-C14-C15-F16 173°; C2 on C8 equatorial; C13 on C12 equatorial; C19 on C20 axial; Cl21 on C20 equatorial; C11 on C12 axial; C15 on C14 equatorial; Cl21 on C20 axial; C8 on C20 equatorial, 0.00
2: C1-C2-C4-C5 168°; C2-C4-C5-N6 -115°; C5-N6-O7-H31 179°; C1-C2-C8-S9 -57°; C13-C14-C15-F16 67°; C2 on C8 equatorial; C13 on C12 equatorial; C19 on C20 axial; Cl21 on C20 equatorial; C11 on C12 axial; C15 on C14 equatorial; Cl21 on C20 axial; C8 on C20 equatorial, 0.86
3: C1-C2-C4-C5 -45°; C2-C4-C5-N6 -108°; C5-N6-O7-H31 179°; C1-C2-C8-S9 -170°; C13-C14-C15-F16 173°; C2 on C8 equatorial; C13 on C12 equatorial; C19 on C20 axial; Cl21 on C20 equatorial; C11 on C12 axial; C15 on C14 equatorial; Cl21 on C20 axial; C8 on C20 equatorial, 0.87
4: C1-C2-C4-C5 -45°; C2-C4-C5-N6 -107°; C5-N6-O7-H31 179°; C1-C2-C8-S9 -170°; C13-C14-C15-F16 68°; C2 on C8 equatorial; C13 on C12 equatorial; C19 on C20 axial; Cl21 on C20 equatorial; C11 on C12 axial; C15 on C14 equatorial; Cl21 on C20 axial; C8 on C20 equatorial, 1.19
5: C1-C2-C4-C5 64°; C2-C4-C5-N6 -102°; C5-N6-O7-H31 179°; C1-C2-C8-S9 -38°; C13-C14-C15-F16 67°; C2 on C8 equatorial; C13 on C12 equatorial; C19 on C20 axial; Cl21 on C20 equatorial; C11 on C12 axial; C15 on C14 equatorial; Cl21 on C20 axial; C8 on C20 equatorial, 2.19

### CC(C)(C/C=N/O)[C@H]1SCC[C@@H]2C[C@H](C(F)F)OC[C@]21Cl

1: C1-C2-C4-C5 -64°; C2-C4-C5-N6 -115°; C5-N6-O7-H31 177°; C1-C2-C8-S9 -178°; C13-C14-C15-F16 -51°, 0.00
2: C1-C2-C4-C5 58°; C2-C4-C5-N6 -111°; C5-N6-O7-H31 179°; C1-C2-C8-S9 -55°; C13-C14-C15-F16 54°, 0.91
3: C1-C2-C4-C5 56°; C2-C4-C5-N6 113°; C5-N6-O7-H31 -180°; C1-C2-C8-S9 40°; C13-C14-C15-F16 67°; C2 on C8 axial; C13 on C12 equatorial; C19 on C20 equatorial; Cl21 on C20 axial; C11 on C12 equatorial; C15 on C14 equatorial; Cl21 on C20 axial; C8 on C20 equatorial, 1.01
4: C1-C2-C4-C5 51°; C2-C4-C5-N6 108°; C5-N6-O7-H31 -179°; C1-C2-C8-S9 180°; C13-C14-C15-F16 -52°, 1.14
5: C1-C2-C4-C5 -64°; C2-C4-C5-N6 -112°; C5-N6-O7-H31 178°; C1-C2-C8-S9 63°; C13-C14-C15-F16 -52°, 1.17